# Calculated reaction energies (gas phase, 298.15 K, ±2 kJ/mol)

reaction: type, ΔH (kJ/mol)
- CC(C)F + CCCl ⇌ CC(C)(F)CCl + C: reverse of the exchange of groups with methane, -24.6
- CC(C)(F)CO + Cl ⇌ CC(C)(F)CCl + O: reverse of the exchange of chlorine for hydroxyl, -18.5
- CC(C)(F)C(Cl)Cl + Cl ⇌ CC(C)(F)CCl + ClCl: reverse of the chlorination of a saturated carbon, 105.8
- CC(F)(CCl)CCl + Cl ⇌ CC(C)(F)CCl + ClCl: reverse of the chlorination of a saturated carbon, 109.5